Effects of one substituent, calculated (gas phase, 298.15 K, ±0.02 eV)

Bond dissociation enthalpy

| substituent | molecule | product | bond dissociation enthalpy (eV) |
| --- | --- | --- | --- |
| methoxycarbonyl | COC(=O)CCCCN(C)C | [CH2]C(=O)OC + [CH2]CCN(C)C | 3.758 |
| benzyl | CN(C)CCCCCc1ccccc1 | [CH2]CCN(C)C + [CH2]Cc1ccccc1 | 3.881 |
| cyano | CN(C)CCCCC#N | [CH2]CCN(C)C + [CH2]C#N | 3.663 |
| tert-butyl | CN(C)CCCCC(C)(C)C | [CH2]CCN(C)C + [CH2]C(C)(C)C | 3.845 |
| methylsulfonyl | CN(C)CCCCS(C)(=O)=O | [CH2]CCN(C)C + [CH2]S(C)(=O)=O | 4.061 |
| mercapto | CN(C)CCCCS | [CH2]CCN(C)C + [CH2]S | 3.607 |
| acetyl | CC(=O)CCCCN(C)C | [CH2]C(C)=O + [CH2]CCN(C)C | 3.677 |
| methoxy | COCCCCN(C)C | [CH2]OC + [CH2]CCN(C)C | 3.767 |
| trifluoromethyl | CN(C)CCCCC(F)(F)F | [CH2]CCN(C)C + [CH2]C(F)(F)F | 4.044 |
| cyclopropyl | CN(C)CCCCC1CC1 | [CH2]CCN(C)C + [CH2]C1CC1 | 3.736 |
| hydroxymethyl | CN(C)CCCCCO | [CH2]CCN(C)C + [CH2]CO | 3.907 |
| nitro | CN(C)CCCC[N+](=O)[O-] | [CH2]CCN(C)C + [CH2][N+](=O)[O-] | 3.994 |
| dimethylamino | CN(C)CCCCN(C)C | [CH2]N(C)C + [CH2]CCN(C)C | 3.507 |
| methyl | CCCCCN(C)C | [CH2]C + [CH2]CCN(C)C | 3.828 |
| ethynyl | C#CCCCCN(C)C | C#C[CH2] + [CH2]CCN(C)C | 3.417 |
| chloro | CN(C)CCCCCl | [CH2]CCN(C)C + [CH2]Cl | 3.880 |
| carboxy | CN(C)CCCCC(=O)O | [CH2]CCN(C)C + [CH2]C(=O)O | 3.760 |
| phenyl | CN(C)CCCCc1ccccc1 | [CH2]CCN(C)C + [CH2]c1ccccc1 | 3.369 |
| H | CCCCN(C)C | [CH3] + [CH2]CCN(C)C | 3.868 |
| hydroxy | CN(C)CCCCO | [CH2]CCN(C)C + [CH2]O | 3.896 |
| vinyl | C=CCCCCN(C)C | [CH2]C=C + [CH2]CCN(C)C | 3.238 |
| methylthio | CSCCCCN(C)C | [CH2]SC + [CH2]CCN(C)C | 3.557 |
| acetamido | CC(=O)NCCCCN(C)C | [CH2]NC(C)=O + [CH2]CCN(C)C | 3.717 |
| formyl | CN(C)CCCCC=O | [CH2]CCN(C)C + [CH2]C=O | 3.629 |
| isopropyl | CC(C)CCCCN(C)C | [CH2]C(C)C + [CH2]CCN(C)C | 3.830 |
| fluoro | CN(C)CCCCF | [CH2]CCN(C)C + [CH2]F | 4.003 |
| aminomethyl | CN(C)CCCCCN | [CH2]CCN(C)C + [CH2]CN | 3.848 |
| acetoxy | CC(=O)OCCCCN(C)C | [CH2]OC(C)=O + [CH2]CCN(C)C | 3.891 |
| amino | CN(C)CCCCN | [CH2]CCN(C)C + [CH2]N | 3.554 |
| carbamoyl | CN(C)CCCCC(N)=O | [CH2]CCN(C)C + [CH2]C(N)=O | 3.814 |
| bromo | CN(C)CCCCBr | [CH2]CCN(C)C + [CH2]Br | 3.936 |
| ethyl | CCCCCCN(C)C | [CH2]CC + [CH2]CCN(C)C | 3.843 |

Oxidation of the C(=O)-H group with hydrogen peroxide with OO

| substituent | molecule | product | reaction enthalpy (eV) |
| --- | --- | --- | --- |
| dimethylphosphino | CC(=O)CC(CC=O)P(C)C | CC(=O)CC(CC(=O)O)P(C)C + O | -3.820 |
| 4-(trifluoromethyl)phenyl | CC(=O)CC(CC=O)c1ccc(C(F)(F)F)cc1 | CC(=O)CC(CC(=O)O)c1ccc(C(F)(F)F)cc1 + O | -3.837 |
| carboxymethyl | CC(=O)CC(CC=O)CC(=O)O | CC(=O)CC(CC(=O)O)CC(=O)O + O | -3.802 |
| methyl | CC(=O)CC(C)CC=O | CC(=O)CC(C)CC(=O)O + O | -3.856 |
| H | CC(=O)CCCC=O | CC(=O)CCCC(=O)O + O | -3.847 |
| amino | CC(=O)CC(N)CC=O | CC(=O)CC(N)CC(=O)O + O | -3.923 |
| allyl | C=CCC(CC=O)CC(C)=O | C=CCC(CC(C)=O)CC(=O)O + O | -3.860 |

Proton affinity

| substituent | molecule | product | proton affinity (eV) |
| --- | --- | --- | --- |
| cyanomethyl | N#CCc1ccnc(C=O)n1 | N#CCc1ccnc(C=O)[nH+]1 | 9.013 |
| dimethylamino | CN(C)c1ccnc(C=O)n1 | CN(C)c1ccnc(C=O)[nH+]1 | 9.801 |
| isopropenyl | C=C(C)c1ccnc(C=O)n1 | C=C(C)c1ccnc(C=O)[nH+]1 | 9.525 |
| isopropyl | CC(C)c1ccnc(C=O)n1 | CC(C)c1ccnc(C=O)[nH+]1 | 9.531 |
| ethynyl | C#Cc1ccnc(C=O)n1 | C#Cc1ccnc(C=O)[nH+]1 | 9.295 |
| fluoro | O=Cc1nccc(F)n1 | O=Cc1nccc(F)[nH+]1 | 8.771 |
| benzyl | O=Cc1nccc(Cc2ccccc2)n1 | O=Cc1nccc(Cc2ccccc2)[nH+]1 | 9.671 |
| trifluoromethyl | O=Cc1nccc(C(F)(F)F)n1 | O=Cc1nccc(C(F)(F)F)[nH+]1 | 8.811 |
| acetoxy | CC(=O)Oc1ccnc(C=O)n1 | CC(=O)Oc1ccnc(C=O)[nH+]1 | 9.401 |
| cyclopropyl | O=Cc1nccc(C2CC2)n1 | O=Cc1nccc(C2CC2)[nH+]1 | 9.487 |
| phenyl | O=Cc1nccc(-c2ccccc2)n1 | O=Cc1nccc(-c2ccccc2)[nH+]1 | 9.555 |
| hydroxymethyl | O=Cc1nccc(CO)n1 | O=Cc1nccc(CO)[nH+]1 | 9.464 |